# Reaction energies, computed (gas phase, 298.15 K, ±3 kJ/mol)

{"reaction": "Fc1cocc1Cl + nitric acid (O[N+](=O)[O-]) = O=[N+]([O-])c1occ(Cl)c1F + water (O)", "type": "nitration of the aromatic ring with nitric acid", "delta_h_kj_per_mol": -89.3, "gibbs_energy_of_reaction_kj_per_mol": -84.3}
{"reaction": "Fc1cocc1Cl + chlorine (ClCl) = Fc1c(Cl)coc1Cl + hydrogen chloride (Cl)", "type": "chlorination of the aromatic ring", "delta_h_kj_per_mol": -104.0, "gibbs_energy_of_reaction_kj_per_mol": -102.5}
{"reaction": "Fc1cocc1Cl + nitric acid (O[N+](=O)[O-]) = O=[N+]([O-])c1occ(F)c1Cl + water (O)", "type": "nitration of the aromatic ring with nitric acid", "delta_h_kj_per_mol": -89.9, "gibbs_energy_of_reaction_kj_per_mol": -84.6}
{"reaction": "Fc1cocc1Cl + chlorine (ClCl) = Fc1coc(Cl)c1Cl + hydrogen chloride (Cl)", "type": "chlorination of the aromatic ring", "delta_h_kj_per_mol": -107.7, "gibbs_energy_of_reaction_kj_per_mol": -106.0}